Acidities of CC(=O)NCC=CC(N)=O (computed, isolated molecules, 298.15 K, ±2 kJ/mol)

| ion formed | atom | deprotonation enthalpy (kJ/mol) |
| --- | --- | --- |
| CC(=O)[N-]CC=CC(N)=O | N | 1440 |
| CC(=O)NCC=CC([NH-])=O | N | 1461 |
| [CH2-]C(=O)NCC=CC(N)=O | C | 1513 |